## Reaction enthalpies from bond strengths, computed (gas phase, 298.15 K, bond dissociation enthalpies in kJ/mol, ±2 kJ/mol)

CC(=O)C1CCC(O)CC1C=O + CCl (chloromethane) → CC(=O)C1CCC(O)CC1C + O=CCl; broken C-C in CC(=O)C1CCC(O)CC1C=O 355, C-Cl in CCl (chloromethane) 350; formed C-C in CC(=O)C1CCC(O)CC1C 375, C-Cl in O=CCl 347; ΔH 705 - 722 = -17 kJ/mol